Electron affinities of radicals (calculated, isolated molecules, 298.15 K, ±1.8 kJ/mol)

{"radical": "CC1CCN([O])C1", "anion": "CC1CCN([O-])C1", "electron_affinity_kj_per_mol": 44.6}